# Reaction enthalpies from bond strengths, computed (gas phase, 298.15 K, bond dissociation enthalpies in kcal/mol, ±0.6 kcal/mol)

CC(=O)Nc1cccc(C(=O)OCC#N)c1 + Cl -> CC(=O)Nc1cccc(C(=O)OC(Cl)C#N)c1 + [H][H]; broken C-H in CC(=O)Nc1cccc(C(=O)OCC#N)c1 90.2, Cl-H in Cl 103.0; formed C-Cl in CC(=O)Nc1cccc(C(=O)OC(Cl)C#N)c1 69.3, H-H in [H][H] 104.1; ΔH 193.2 - 173.4 = 19.8 kcal/mol

CC(=O)Nc1cccc(C(=O)OCC(=O)O)c1 + O -> CC(=O)O + Nc1cccc(C(=O)OCC(=O)O)c1; broken C-N in CC(=O)Nc1cccc(C(=O)OCC(=O)O)c1 84.0, O-H in O 118.6; formed C-O in CC(=O)O 109.3, N-H in Nc1cccc(C(=O)OCC(=O)O)c1 92.0; ΔH 202.6 - 201.3 = 1.3 kcal/mol